A distorted molecule, calculated positions (Å), relaxed positions (Å), forces (kcal/mol/Å, ±0.2) and work on the way back, half of force times distance (kcal/mol). Atoms in the order of the SMILES, hydrogens last

CCCOCOCCCO:

atom x y z x0 y0 z0 Fx Fy Fz work
C1 -3.004 1.837 1.548 -3.035 1.859 1.504 -358.7 -2.3 -408.0 14.5
C2 -2.619 0.668 0.507 -2.643 0.726 0.569 -83.7 93.4 57.1 5.5
C3 -1.301 1.031 0.063 -1.273 0.932 -0.053 12.1 -84.8 -170.1 14.2
O4 -0.249 1.016 0.845 -0.236 1.024 0.925 82.1 2.3 137.7 6.1
C5 0.267 -0.328 1.530 0.196 -0.213 1.400 -26.2 43.8 -198.4 16.3
O6 0.846 -1.014 0.387 0.902 -0.958 0.443 41.0 25.3 39.8 3.0
C7 2.157 -0.364 -0.023 2.139 -0.350 0.067 -26.2 -26.7 79.7 3.6
C8 2.782 -1.186 -1.067 2.777 -1.187 -1.019 68.4 -50.7 57.1 1.2
C9 2.098 -1.287 -2.294 1.916 -1.290 -2.269 -158.1 -13.7 -39.8 13.9
O10 0.740 -2.184 -2.110 0.793 -2.134 -2.096 88.1 1.4 -110.0 1.6
H11 -3.167 2.934 0.899 -3.073 2.808 0.967 24.8 -66.4 37.1 6.6
H12 -2.445 1.949 2.143 -2.310 1.964 2.310 310.9 62.2 341.4 50.0
H13 -4.068 1.773 1.836 -4.014 1.684 1.946 16.2 -11.3 13.9 1.7
H14 -3.476 0.673 -0.222 -3.365 0.638 -0.244 33.9 -4.7 4.4 1.9
H15 -2.717 -0.158 1.129 -2.667 -0.227 1.102 7.2 -48.7 13.7 1.7
H16 -1.333 1.990 -0.593 -1.246 1.882 -0.586 6.6 -35.2 28.3 2.3
H17 -0.992 0.070 -0.644 -1.040 0.139 -0.767 -24.5 51.0 0.3 2.3
H18 -0.515 -0.935 1.746 -0.636 -0.849 1.703 -52.9 -32.1 34.8 1.1
H19 0.950 0.005 2.175 0.839 0.009 2.255 53.3 25.5 63.4 -0.4
H20 1.907 0.599 -0.338 1.948 0.663 -0.295 -8.5 36.4 -14.9 0.7
H21 2.843 -0.239 0.940 2.785 -0.284 0.949 -31.1 -12.4 -44.0 1.0
H22 2.914 -2.251 -0.645 2.987 -2.190 -0.644 9.4 36.4 -12.7 1.4
H23 3.736 -0.656 -1.206 3.731 -0.723 -1.280 6.0 -14.9 -3.4 0.6
H24 1.567 -0.370 -2.510 1.599 -0.283 -2.572 8.8 15.8 -7.3 1.1
H25 2.374 -1.693 -3.233 2.495 -1.713 -3.087 33.6 -12.1 -5.3 1.8
H26 0.503 -2.017 -1.270 0.430 -1.927 -1.228 -32.4 22.5 105.5 4.4

Sum of the work: 158.1 kcal/mol. Energy above the relaxed shape: 151.5 kcal/mol